Calculated bond strengths (isolated molecules, 298.15 K, some bonds left out, ±0.4 kcal/mol)

CSCN=CCC(N)=O

bond: radicals formed; bond dissociation enthalpy (kcal/mol)
C-S: methyl radical, [CH3] + NC(=O)CC=NC[S]; 74.5
C-S: C[S] + [CH2]N=CCC(N)=O; 61.2
C-N: [CH2]SC + [N]=CCC(N)=O; 69.3
C-C: [CH]=NCSC + [CH2]C(N)=O; 88.7
C-C: [CH2]C=NCSC + N[C]=O; 76.8
C-N: CSCN=CC[C]=O + amino radical, [NH2]; 100.6
C-H: [CH2]SCN=CCC(N)=O + hydrogen atom, [H]; 94.6
C-H: CS[CH]N=CCC(N)=O + hydrogen atom, [H]; 86.6
C-H: CSCN=[C]CC(N)=O + hydrogen atom, [H]; 97.5
C-H: CSCN=C[CH]C(N)=O + hydrogen atom, [H]; 85.6
N-H: CSCN=CCC([NH])=O + hydrogen atom, [H]; 113.1

C=CCC1C=N1

C-C: allyl radical, [CH2]C=C + [CH]1C=N1; 79.3
C-H: [CH]=CCC1C=N1 + hydrogen atom, [H]; 111.1
C-H: C=[C]CC1C=N1 + hydrogen atom, [H]; 108.2
C-H: C=C[CH]C1C=N1 + hydrogen atom, [H]; 81.2
C-H: C=CC[C]1C=N1 + hydrogen atom, [H]; 102.2
C-H: C=CCC1[C]=N1 + hydrogen atom, [H]; 98.3

Brc1cnns1

C-Br: bromine atom, [Br] + [c]1cnns1; 82.7
C-H: Brc1[c]nns1 + hydrogen atom, [H]; 117.8